## Bond dissociation enthalpies (computed, isolated molecules, 298.15 K, some bonds left out, machine-learned potential, ±0.6 kcal/mol)

### C#CC1CCCC(c2ccccc2)N1

{"bond": "C-H", "radicals_formed": "C#C[C]1CCCC(c2ccccc2)N1 + hydrogen atom, [H]", "bond_dissociation_enthalpy_kcal_per_mol": 80.9}
{"bond": "C-H", "radicals_formed": "C#CC1CCC[C](c2ccccc2)N1 + hydrogen atom, [H]", "bond_dissociation_enthalpy_kcal_per_mol": 83.0}
{"bond": "C-C", "radicals_formed": "C#CC1CCC[CH]N1 + phenyl radical, [c]1ccccc1", "bond_dissociation_enthalpy_kcal_per_mol": 96.8}
{"bond": "N-H", "radicals_formed": "C#CC1CCCC(c2ccccc2)[N]1 + hydrogen atom, [H]", "bond_dissociation_enthalpy_kcal_per_mol": 97.0}
{"bond": "C-H", "radicals_formed": "C#CC1C[CH]CC(c2ccccc2)N1 + hydrogen atom, [H]", "bond_dissociation_enthalpy_kcal_per_mol": 99.0}
{"bond": "C-H", "radicals_formed": "C#CC1CC[CH]C(c2ccccc2)N1 + hydrogen atom, [H]", "bond_dissociation_enthalpy_kcal_per_mol": 100.4}
{"bond": "C-H", "radicals_formed": "C#CC1[CH]CCC(c2ccccc2)N1 + hydrogen atom, [H]", "bond_dissociation_enthalpy_kcal_per_mol": 100.8}
{"bond": "C-H", "radicals_formed": "C#CC1CCCC(c2c[c]ccc2)N1 + hydrogen atom, [H]", "bond_dissociation_enthalpy_kcal_per_mol": 111.9}
{"bond": "C-H", "radicals_formed": "C#CC1CCCC(c2[c]cccc2)N1 + hydrogen atom, [H]", "bond_dissociation_enthalpy_kcal_per_mol": 112.7}
{"bond": "C-H", "radicals_formed": "C#CC1CCCC(c2cc[c]cc2)N1 + hydrogen atom, [H]", "bond_dissociation_enthalpy_kcal_per_mol": 112.8}
{"bond": "C-C", "radicals_formed": "[C]#C + [CH]1CCCC(c2ccccc2)N1", "bond_dissociation_enthalpy_kcal_per_mol": 116.8}
{"bond": "C-H", "radicals_formed": "[C]#CC1CCCC(c2ccccc2)N1 + hydrogen atom, [H]", "bond_dissociation_enthalpy_kcal_per_mol": 131.5}

### CSCC(=O)C(=O)Cc1ccc([N+](=O)[O-])cc1

{"bond": "C-S", "radicals_formed": "C[S] + [CH2]C(=O)C(=O)Cc1ccc([N+](=O)[O-])cc1", "bond_dissociation_enthalpy_kcal_per_mol": 67.9}
{"bond": "C-C", "radicals_formed": "CSCC(=O)[C]=O + [CH2]c1ccc([N+](=O)[O-])cc1", "bond_dissociation_enthalpy_kcal_per_mol": 72.1}
{"bond": "C-N", "radicals_formed": "CSCC(=O)C(=O)Cc1cc[c]cc1 + O=[N+][O-]", "bond_dissociation_enthalpy_kcal_per_mol": 73.5}
{"bond": "C-S", "radicals_formed": "methyl radical, [CH3] + O=C(C[S])C(=O)Cc1ccc([N+](=O)[O-])cc1", "bond_dissociation_enthalpy_kcal_per_mol": 76.7}
{"bond": "C-C", "radicals_formed": "CSC[C]=O + O=[C]Cc1ccc([N+](=O)[O-])cc1", "bond_dissociation_enthalpy_kcal_per_mol": 76.9}
{"bond": "C-C", "radicals_formed": "[CH2]SC + O=[C]C(=O)Cc1ccc([N+](=O)[O-])cc1", "bond_dissociation_enthalpy_kcal_per_mol": 79.1}
{"bond": "C-H", "radicals_formed": "CS[CH]C(=O)C(=O)Cc1ccc([N+](=O)[O-])cc1 + hydrogen atom, [H]", "bond_dissociation_enthalpy_kcal_per_mol": 82.6}
{"bond": "C-H", "radicals_formed": "CSCC(=O)C(=O)[CH]c1ccc([N+](=O)[O-])cc1 + hydrogen atom, [H]", "bond_dissociation_enthalpy_kcal_per_mol": 84.7}
{"bond": "C-H", "radicals_formed": "[CH2]SCC(=O)C(=O)Cc1ccc([N+](=O)[O-])cc1 + hydrogen atom, [H]", "bond_dissociation_enthalpy_kcal_per_mol": 96.7}
{"bond": "C-C", "radicals_formed": "[CH2]C(=O)C(=O)CSC + O=[N+]([O-])c1cc[c]cc1", "bond_dissociation_enthalpy_kcal_per_mol": 98.0}
{"bond": "C-H", "radicals_formed": "CSCC(=O)C(=O)Cc1[c]cc([N+](=O)[O-])cc1 + hydrogen atom, [H]", "bond_dissociation_enthalpy_kcal_per_mol": 114.0}
{"bond": "C-H", "radicals_formed": "CSCC(=O)C(=O)Cc1c[c]c([N+](=O)[O-])cc1 + hydrogen atom, [H]", "bond_dissociation_enthalpy_kcal_per_mol": 115.7}

### CC(C)C(Cl)CCc1ccc([N+](=O)[O-])cc1

{"bond": "C-C", "radicals_formed": "[CH2]C(Cl)C(C)C + [CH2]c1ccc([N+](=O)[O-])cc1", "bond_dissociation_enthalpy_kcal_per_mol": 78.0}
{"bond": "C-Cl", "radicals_formed": "CC(C)[CH]CCc1ccc([N+](=O)[O-])cc1 + chlorine atom, [Cl]", "bond_dissociation_enthalpy_kcal_per_mol": 86.6}
{"bond": "C-C", "radicals_formed": "methyl radical, [CH3] + C[CH]C(Cl)CCc1ccc([N+](=O)[O-])cc1", "bond_dissociation_enthalpy_kcal_per_mol": 86.7}
{"bond": "C-C", "radicals_formed": "isopropyl radical, C[CH]C + O=[N+]([O-])c1ccc(CC[CH]Cl)cc1", "bond_dissociation_enthalpy_kcal_per_mol": 87.0}
{"bond": "C-H", "radicals_formed": "CC(C)C(Cl)C[CH]c1ccc([N+](=O)[O-])cc1 + hydrogen atom, [H]", "bond_dissociation_enthalpy_kcal_per_mol": 88.3}
{"bond": "C-C", "radicals_formed": "CC(C)[CH]Cl + [CH2]Cc1ccc([N+](=O)[O-])cc1", "bond_dissociation_enthalpy_kcal_per_mol": 89.4}
{"bond": "C-H", "radicals_formed": "C[C](C)C(Cl)CCc1ccc([N+](=O)[O-])cc1 + hydrogen atom, [H]", "bond_dissociation_enthalpy_kcal_per_mol": 94.9}
{"bond": "C-H", "radicals_formed": "CC(C)[C](Cl)CCc1ccc([N+](=O)[O-])cc1 + hydrogen atom, [H]", "bond_dissociation_enthalpy_kcal_per_mol": 96.1}
{"bond": "C-H", "radicals_formed": "CC(C)C(Cl)[CH]Cc1ccc([N+](=O)[O-])cc1 + hydrogen atom, [H]", "bond_dissociation_enthalpy_kcal_per_mol": 98.3}
{"bond": "C-H", "radicals_formed": "[CH2]C(C)C(Cl)CCc1ccc([N+](=O)[O-])cc1 + hydrogen atom, [H]", "bond_dissociation_enthalpy_kcal_per_mol": 101.9}
{"bond": "C-C", "radicals_formed": "[CH2]CC(Cl)C(C)C + O=[N+]([O-])c1cc[c]cc1", "bond_dissociation_enthalpy_kcal_per_mol": 105.2}
{"bond": "C-H", "radicals_formed": "CC(C)C(Cl)CCc1[c]cc([N+](=O)[O-])cc1 + hydrogen atom, [H]", "bond_dissociation_enthalpy_kcal_per_mol": 114.0}
{"bond": "C-H", "radicals_formed": "CC(C)C(Cl)CCc1c[c]c([N+](=O)[O-])cc1 + hydrogen atom, [H]", "bond_dissociation_enthalpy_kcal_per_mol": 115.4}

### C#CC1CC(S(C)(=O)=O)CCC1Cl

{"bond": "C-S", "radicals_formed": "C#CC1C[CH]CCC1Cl + C[S](=O)=O", "bond_dissociation_enthalpy_kcal_per_mol": 71.5}
{"bond": "C-S", "radicals_formed": "C#CC1CC([S](=O)=O)CCC1Cl + methyl radical, [CH3]", "bond_dissociation_enthalpy_kcal_per_mol": 71.5}
{"bond": "C-Cl", "radicals_formed": "C#CC1[CH]CCC(S(C)(=O)=O)C1 + chlorine atom, [Cl]", "bond_dissociation_enthalpy_kcal_per_mol": 85.4}
{"bond": "C-H", "radicals_formed": "C#C[C]1CC(S(C)(=O)=O)CCC1Cl + hydrogen atom, [H]", "bond_dissociation_enthalpy_kcal_per_mol": 87.4}
{"bond": "C-H", "radicals_formed": "C#CC1CC(S(C)(=O)=O)CC[C]1Cl + hydrogen atom, [H]", "bond_dissociation_enthalpy_kcal_per_mol": 97.0}
{"bond": "C-H", "radicals_formed": "C#CC1C[C](S(C)(=O)=O)CCC1Cl + hydrogen atom, [H]", "bond_dissociation_enthalpy_kcal_per_mol": 97.3}
{"bond": "C-H", "radicals_formed": "C#CC1CC(S(C)(=O)=O)C[CH]C1Cl + hydrogen atom, [H]", "bond_dissociation_enthalpy_kcal_per_mol": 98.3}
{"bond": "C-H", "radicals_formed": "C#CC1CC(S(C)(=O)=O)[CH]CC1Cl + hydrogen atom, [H]", "bond_dissociation_enthalpy_kcal_per_mol": 99.0}
{"bond": "C-H", "radicals_formed": "C#CC1[CH]C(S(C)(=O)=O)CCC1Cl + hydrogen atom, [H]", "bond_dissociation_enthalpy_kcal_per_mol": 99.4}
{"bond": "C-H", "radicals_formed": "C#CC1CC(S([CH2])(=O)=O)CCC1Cl + hydrogen atom, [H]", "bond_dissociation_enthalpy_kcal_per_mol": 104.1}
{"bond": "C-C", "radicals_formed": "[C]#C + CS(=O)(=O)C1C[CH]C(Cl)CC1", "bond_dissociation_enthalpy_kcal_per_mol": 122.1}
{"bond": "C-H", "radicals_formed": "[C]#CC1CC(S(C)(=O)=O)CCC1Cl + hydrogen atom, [H]", "bond_dissociation_enthalpy_kcal_per_mol": 133.2}

### CC(=O)OC(N)(N)C1Cc2cn[nH]c2C(Cl)C1(O)C(=O)O

{"bond": "C-Cl", "radicals_formed": "CC(=O)OC(N)(N)C1Cc2cn[nH]c2[CH]C1(O)C(=O)O + chlorine atom, [Cl]", "bond_dissociation_enthalpy_kcal_per_mol": 67.8}
{"bond": "C-C", "radicals_formed": "CC(=O)OC(N)(N)C1Cc2cn[nH]c2C(Cl)[C]1O + O=[C]O", "bond_dissociation_enthalpy_kcal_per_mol": 79.0}
{"bond": "C-C", "radicals_formed": "CC(=O)O[C](N)N + O=C(O)C1(O)[CH]Cc2cn[nH]c2C1Cl", "bond_dissociation_enthalpy_kcal_per_mol": 84.1}
{"bond": "C-O", "radicals_formed": "CC([O])=O + N[C](N)C1Cc2cn[nH]c2C(Cl)C1(O)C(=O)O", "bond_dissociation_enthalpy_kcal_per_mol": 86.5}
{"bond": "C-N", "radicals_formed": "CC(=O)O[C](N)C1Cc2cn[nH]c2C(Cl)C1(O)C(=O)O + amino radical, [NH2]", "bond_dissociation_enthalpy_kcal_per_mol": 86.9}
{"bond": "C-H", "radicals_formed": "CC(=O)OC(N)(N)C1[CH]c2cn[nH]c2C(Cl)C1(O)C(=O)O + hydrogen atom, [H]", "bond_dissociation_enthalpy_kcal_per_mol": 87.1}
{"bond": "C-H", "radicals_formed": "CC(=O)OC(N)(N)C1Cc2cn[nH]c2[C](Cl)C1(O)C(=O)O + hydrogen atom, [H]", "bond_dissociation_enthalpy_kcal_per_mol": 88.6}
{"bond": "C-O", "radicals_formed": "CC(=O)OC(N)(N)C1Cc2cn[nH]c2C(Cl)[C]1C(=O)O + hydroxyl radical, [OH]", "bond_dissociation_enthalpy_kcal_per_mol": 90.8}
{"bond": "C-C", "radicals_formed": "methyl radical, [CH3] + NC(N)(O[C]=O)C1Cc2cn[nH]c2C(Cl)C1(O)C(=O)O", "bond_dissociation_enthalpy_kcal_per_mol": 91.1}
{"bond": "C-O", "radicals_formed": "acetyl radical, C[C]=O + NC(N)([O])C1Cc2cn[nH]c2C(Cl)C1(O)C(=O)O", "bond_dissociation_enthalpy_kcal_per_mol": 98.5}
{"bond": "C-H", "radicals_formed": "CC(=O)OC(N)(N)[C]1Cc2cn[nH]c2C(Cl)C1(O)C(=O)O + hydrogen atom, [H]", "bond_dissociation_enthalpy_kcal_per_mol": 98.5}
{"bond": "C-H", "radicals_formed": "[CH2]C(=O)OC(N)(N)C1Cc2cn[nH]c2C(Cl)C1(O)C(=O)O + hydrogen atom, [H]", "bond_dissociation_enthalpy_kcal_per_mol": 100.2}
{"bond": "N-H", "radicals_formed": "CC(=O)OC([NH])(N)C1Cc2cn[nH]c2C(Cl)C1(O)C(=O)O + hydrogen atom, [H]", "bond_dissociation_enthalpy_kcal_per_mol": 104.4}
{"bond": "N-H", "radicals_formed": "CC(=O)OC(N)(N)C1CC2=C([N]N=C2)C(Cl)C1(O)C(=O)O + hydrogen atom, [H]", "bond_dissociation_enthalpy_kcal_per_mol": 106.5}
{"bond": "C-O", "radicals_formed": "CC(=O)OC(N)(N)C1Cc2cn[nH]c2C(Cl)C1(O)[C]=O + hydroxyl radical, [OH]", "bond_dissociation_enthalpy_kcal_per_mol": 109.6}
{"bond": "O-H", "radicals_formed": "CC(=O)OC(N)(N)C1Cc2cn[nH]c2C(Cl)C1(O)C([O])=O + hydrogen atom, [H]", "bond_dissociation_enthalpy_kcal_per_mol": 109.8}
{"bond": "O-H", "radicals_formed": "CC(=O)OC(N)(N)C1Cc2cn[nH]c2C(Cl)C1([O])C(=O)O + hydrogen atom, [H]", "bond_dissociation_enthalpy_kcal_per_mol": 110.7}
{"bond": "C-H", "radicals_formed": "CC(=O)OC(N)(N)C1Cc2[c]n[nH]c2C(Cl)C1(O)C(=O)O + hydrogen atom, [H]", "bond_dissociation_enthalpy_kcal_per_mol": 118.9}

### CSC1C=CC(CF)C=C1

{"bond": "C-S", "radicals_formed": "C[S] + FCC1C=C[CH]C=C1", "bond_dissociation_enthalpy_kcal_per_mol": 50.9}
{"bond": "C-C", "radicals_formed": "CSC1C=C[CH]C=C1 + [CH2]F", "bond_dissociation_enthalpy_kcal_per_mol": 66.2}
{"bond": "C-H", "radicals_formed": "CSC1C=C[C](CF)C=C1 + hydrogen atom, [H]", "bond_dissociation_enthalpy_kcal_per_mol": 74.5}
{"bond": "C-H", "radicals_formed": "CS[C]1C=CC(CF)C=C1 + hydrogen atom, [H]", "bond_dissociation_enthalpy_kcal_per_mol": 75.1}
{"bond": "C-S", "radicals_formed": "methyl radical, [CH3] + FCC1C=CC([S])C=C1", "bond_dissociation_enthalpy_kcal_per_mol": 76.0}
{"bond": "C-H", "radicals_formed": "[CH2]SC1C=CC(CF)C=C1 + hydrogen atom, [H]", "bond_dissociation_enthalpy_kcal_per_mol": 94.8}
{"bond": "C-H", "radicals_formed": "CSC1C=CC([CH]F)C=C1 + hydrogen atom, [H]", "bond_dissociation_enthalpy_kcal_per_mol": 100.2}
{"bond": "C-H", "radicals_formed": "CSC1C=[C]C(CF)C=C1 + hydrogen atom, [H]", "bond_dissociation_enthalpy_kcal_per_mol": 110.1}
{"bond": "C-H", "radicals_formed": "CSC1[C]=CC(CF)C=C1 + hydrogen atom, [H]", "bond_dissociation_enthalpy_kcal_per_mol": 111.2}
{"bond": "C-F", "radicals_formed": "[CH2]C1C=CC(SC)C=C1 + fluorine atom, [F]", "bond_dissociation_enthalpy_kcal_per_mol": 113.6}

### CS(=O)(=O)c1cncc(C#N)c1

{"bond": "C-S", "radicals_formed": "methyl radical, [CH3] + N#Cc1cncc([S](=O)=O)c1", "bond_dissociation_enthalpy_kcal_per_mol": 72.9}
{"bond": "C-S", "radicals_formed": "C[S](=O)=O + N#Cc1c[c]cnc1", "bond_dissociation_enthalpy_kcal_per_mol": 80.5}
{"bond": "C-H", "radicals_formed": "[CH2]S(=O)(=O)c1cncc(C#N)c1 + hydrogen atom, [H]", "bond_dissociation_enthalpy_kcal_per_mol": 104.5}
{"bond": "C-H", "radicals_formed": "CS(=O)(=O)c1[c]ncc(C#N)c1 + hydrogen atom, [H]", "bond_dissociation_enthalpy_kcal_per_mol": 109.2}
{"bond": "C-H", "radicals_formed": "CS(=O)(=O)c1cn[c]c(C#N)c1 + hydrogen atom, [H]", "bond_dissociation_enthalpy_kcal_per_mol": 109.2}
{"bond": "C-H", "radicals_formed": "CS(=O)(=O)c1[c]c(C#N)cnc1 + hydrogen atom, [H]", "bond_dissociation_enthalpy_kcal_per_mol": 115.6}
{"bond": "C-C", "radicals_formed": "CS(=O)(=O)c1c[c]cnc1 + [C]#N", "bond_dissociation_enthalpy_kcal_per_mol": 131.3}

### C#Cc1cc(C(C)(C)C)cc(C(F)(F)F)c1

{"bond": "C-C", "radicals_formed": "C#Cc1cc([C](C)C)cc(C(F)(F)F)c1 + methyl radical, [CH3]", "bond_dissociation_enthalpy_kcal_per_mol": 76.2}
{"bond": "C-C", "radicals_formed": "C#Cc1c[c]cc(C(F)(F)F)c1 + tert-butyl radical, C[C](C)C", "bond_dissociation_enthalpy_kcal_per_mol": 99.9}
{"bond": "C-H", "radicals_formed": "C#Cc1cc(C([CH2])(C)C)cc(C(F)(F)F)c1 + hydrogen atom, [H]", "bond_dissociation_enthalpy_kcal_per_mol": 102.4}
{"bond": "C-C", "radicals_formed": "C#Cc1c[c]cc(C(C)(C)C)c1 + F[C](F)F", "bond_dissociation_enthalpy_kcal_per_mol": 110.3}
{"bond": "C-H", "radicals_formed": "C#Cc1[c]c(C(C)(C)C)cc(C(F)(F)F)c1 + hydrogen atom, [H]", "bond_dissociation_enthalpy_kcal_per_mol": 113.0}
{"bond": "C-H", "radicals_formed": "C#Cc1cc(C(C)(C)C)[c]c(C(F)(F)F)c1 + hydrogen atom, [H]", "bond_dissociation_enthalpy_kcal_per_mol": 113.0}
{"bond": "C-H", "radicals_formed": "C#Cc1[c]c(C(F)(F)F)cc(C(C)(C)C)c1 + hydrogen atom, [H]", "bond_dissociation_enthalpy_kcal_per_mol": 115.8}
{"bond": "C-F", "radicals_formed": "C#Cc1cc([C](F)F)cc(C(C)(C)C)c1 + fluorine atom, [F]", "bond_dissociation_enthalpy_kcal_per_mol": 119.3}
{"bond": "C-H", "radicals_formed": "[C]#Cc1cc(C(C)(C)C)cc(C(F)(F)F)c1 + hydrogen atom, [H]", "bond_dissociation_enthalpy_kcal_per_mol": 131.5}
{"bond": "C-C", "radicals_formed": "[C]#C + CC(C)(C)c1c[c]cc(C(F)(F)F)c1", "bond_dissociation_enthalpy_kcal_per_mol": 139.6}